Relaxed molecules: calculated positions (Å); atoms in no particular order

26
C11H13NO
H 2.166 2.977 2.441
C 1.613 0.228 -0.209
H 4.812 2.539 0.040
H 3.616 0.640 -0.836
H 1.476 -0.542 -0.951
H -1.114 -1.980 -1.808
C 0.808 1.534 1.624
H -4.201 -2.438 -3.001
H -2.493 -2.711 0.255
C -2.600 -1.654 -0.004
H -3.693 -0.539 -1.566
H -3.113 -1.155 0.817
H 0.024 1.791 2.327
C 2.015 2.211 1.691
C 0.570 0.531 0.677
H -1.397 0.162 1.489
C -3.661 -2.571 -2.075
C -3.388 -1.538 -1.276
H 4.249 3.453 1.303
C 3.044 1.903 0.801
C 2.824 0.901 -0.145
N 4.289 2.533 0.900
C -1.234 -1.044 -0.159
H -3.369 -3.578 -1.806
C -0.735 -0.127 0.683
O -0.508 -1.527 -1.212

Bonds of each atom but hydrogen, with their lengths:
C2: H5 1.078, C15 1.402, C21 1.387
C7: H13 1.084, C14 1.386, C15 1.400
C10: H9 1.094, H12 1.089, C18 1.501, C23 1.504
C14: H1 1.083, C7 1.386, C20 1.395
C15: C2 1.402, C7 1.400, C25 1.462
C17: H8 1.080, C18 1.334, H24 1.082
C18: C10 1.501, H11 1.084, C17 1.334
C20: C14 1.395, C21 1.395, N22 1.399
C21: C2 1.387, H4 1.083, C20 1.395
N22: H3 1.007, H19 1.005, C20 1.399
C23: C10 1.504, C25 1.341, O26 1.367
C25: C15 1.462, H16 1.082, C23 1.341
O26: H6 0.963, C23 1.367

Double bonds: C17=C18, C23=C25
Aromatic bonds: C2:C15, C2:C21, C7:C14, C7:C15, C14:C20, C20:C21

SMILES: C=CC/C(O)=C/c1ccc(N)cc1

Atoms in the order of the SMILES: C17, C18, C10, C23, O26, C25, C15, C2, C21, C20, N22, C14, C7


9
C2H3BrO3
C 0.116 0.302 0.002
Br -1.127 -1.329 1.914
C 0.334 -1.014 0.686
H 1.244 -0.970 1.273
O -0.352 0.106 -1.241
H -0.308 1.982 -1.182
O -0.580 1.365 -1.892
O 0.322 1.394 0.463
H 0.351 -1.835 -0.020

Bonds of each atom but hydrogen, with their lengths:
C1: C3 1.499, O5 1.343, O8 1.203
Br2: C3 1.934
C3: C1 1.499, Br2 1.934, H4 1.084, H9 1.083
O5: C1 1.343, O7 1.436
O7: O5 1.436, H6 0.979
O8: C1 1.203

Double bond: C1=O8

SMILES: O=C(CBr)OO

Atoms in the order of the SMILES: O8, C1, C3, Br2, O5, O7